Deprotonation enthalpies, computed (gas phase, 298.15 K, ±0.5 kcal/mol):

O=C(O)N1CCOC(F)C1

ion formed            atom  deprotonation enthalpy (kcal/mol)
O=C([O-])N1CCOC(F)C1  O     338.8

NC(=O)CCCCC(=O)O

ion formed            atom  deprotonation enthalpy (kcal/mol)
NC(=O)CCCCC(=O)[O-]   O     329.8
[NH-]C(=O)CCCCC(=O)O  N     342.3
NC(=O)[CH-]CCCC(=O)O  C     350.2
NC(=O)CCC[CH-]C(=O)O  C     350.9

CC#CCC(OC)(OC)OC(C)=O

ion formed                  atom  deprotonation enthalpy (kcal/mol)
[CH2-]C(=O)OC(CC#CC)(OC)OC  C     364.5

O=C1OC(c2ccccc2)CC1C1CC1

ion formed                   atom  deprotonation enthalpy (kcal/mol)
O=C1OC(c2ccccc2)C[C-]1C1CC1  C     361.7

NCC(CC(=O)O)Cc1ccc(Cl)cc1

ion formed                     atom  deprotonation enthalpy (kcal/mol)
NCC(CC(=O)[O-])Cc1ccc(Cl)cc1   O     334.5
NCC([CH-]C(=O)O)Cc1ccc(Cl)cc1  C     358.2

CC(C)(C)c1cccc(NC(=O)C[N+](=O)[O-])c1

ion formed                                 atom  deprotonation enthalpy (kcal/mol)
CC(C)(C)c1cccc(NC(=O)[CH-][N+](=O)[O-])c1  C     325.1
CC(C)(C)c1cccc([N-]C(=O)C[N+](=O)[O-])c1   N     335.2

NNCNc1c(C(N)(F)F)ccc(C(N)=O)c1Br

ion formed                            atom  deprotonation enthalpy (kcal/mol)
NNC[N-]c1c(C(N)(F)F)ccc(C(N)=O)c1Br   N     341.8
[NH-]C(F)(F)c1ccc(C(N)=O)c(Br)c1NCNN  N     345.6
[NH-]C(=O)c1ccc(C(N)(F)F)c(NCNN)c1Br  N     348.5

O=NCC[N+](=O)[O-]

ion formed             atom  deprotonation enthalpy (kcal/mol)
O=NC[CH-][N+](=O)[O-]  C     343.8

C=CC(C)CCOC(C)=O

ion formed             atom  deprotonation enthalpy (kcal/mol)
C=CC(C)CCOC([CH2-])=O  C     370.3

C=CC=C(C(C)=O)N(C)C

ion formed                atom  deprotonation enthalpy (kcal/mol)
C=CC=C(C([CH2-])=O)N(C)C  C     359.4